## Calculated electron affinities of radicals (isolated molecules, 298.15 K, ±2 kJ/mol)

radical: anion | electron affinity (kJ/mol)
- [O]c1cscc1CO: [O-]c1cscc1CO | 235
- C[Si](C)(C)CC(=O)OP([O])(=O)O: C[Si](C)(C)CC(=O)OP(=O)([O-])O | 457